# Isomers of C17H26N2O, calculated (gas phase, 298.15 K, machine-learned potential, ±1.3 kJ/mol)

isomer	ΔH relative to the lowest isomer listed (kJ/mol)
CC(C)(C)c1ccnc(C[C@H]2CC[C@H]3NCC[C@H]3O2)c1	0.0
CC(C)(C)c1ccnc(C[C@H]2CC[C@@H]3NCC[C@@H]3O2)c1	13.9
CC(C)(C)c1ccnc(C[C@H]2CC[C@@H]3NCC[C@H]3O2)c1	15.9
CC(C)(C)c1ccnc(C[C@H]2CC[C@H]3NCC[C@@H]3O2)c1	26.5